Conformers (computed, gas phase, atoms numbered as in the SMILES, hydrogens last, from a machine-learned potential, ±0.1 kcal/mol)

**C=Cc1nccc(C(=C)C)n1**

{"conformer": "1", "shape": "C1-C2-C3-N4 0°; C6-C7-C8-C9 -179°", "relative_energy_kcal_per_mol": 0.00}
{"conformer": "2", "shape": "C1-C2-C3-N4 180°; C6-C7-C8-C9 -180°", "relative_energy_kcal_per_mol": 0.16}
{"conformer": "3", "shape": "C1-C2-C3-N4 -179°; C6-C7-C8-C9 -20°", "relative_energy_kcal_per_mol": 0.20}
{"conformer": "4", "shape": "C1-C2-C3-N4 0°; C6-C7-C8-C9 -23°", "relative_energy_kcal_per_mol": 0.30}

**C=Cc1nccc(CCl)n1**

{"conformer": "1", "shape": "C1-C2-C3-N4 -179°; C6-C7-C8-Cl9 64°", "relative_energy_kcal_per_mol": 0.00}
{"conformer": "2", "shape": "C1-C2-C3-N4 0°; C6-C7-C8-Cl9 65°", "relative_energy_kcal_per_mol": 0.05}

**C=Cc1nccc([SiH3])n1**

{"conformer": "1", "shape": "C1-C2-C3-N4 0°", "relative_energy_kcal_per_mol": 0.00}
{"conformer": "2", "shape": "C1-C2-C3-N4 180°", "relative_energy_kcal_per_mol": 0.10}

**CC#Cc1ccnc(C#N)n1**

{"conformer": "1", "shape": "differs in other angles", "relative_energy_kcal_per_mol": 0.00}
{"conformer": "2", "shape": "differs in other angles", "relative_energy_kcal_per_mol": 0.00}

**CC#Cc1ccnc(C(=O)OC)n1**

{"conformer": "1", "shape": "N7-C8-C9-O10 0°; C8-C9-O11-C12 180°", "relative_energy_kcal_per_mol": 0.00}
{"conformer": "2", "shape": "N7-C8-C9-O10 180°; C8-C9-O11-C12 -180°", "relative_energy_kcal_per_mol": 0.05}
{"conformer": "3", "shape": "N7-C8-C9-O10 68°; C8-C9-O11-C12 5°", "relative_energy_kcal_per_mol": 5.79}

**CC#Cc1ccnc(SC)n1**

{"conformer": "1", "shape": "N7-C8-S9-C10 -180°", "relative_energy_kcal_per_mol": 0.00}
{"conformer": "2", "shape": "N7-C8-S9-C10 0°", "relative_energy_kcal_per_mol": 0.22}